Deprotonation enthalpies of CC(=O)Oc1ccc2cc(C(=O)O)oc2c1 (calculated, gas phase, 298.15 K, machine-learned potential, ±0.6 kcal/mol)

ion formed: atom; deprotonation enthalpy (kcal/mol)
- CC(=O)Oc1ccc2cc(C(=O)[O-])oc2c1: O; 333.5
- [CH2-]C(=O)Oc1ccc2cc(C(=O)O)oc2c1: C; 353.7